## Calculated conformers (isolated molecules, atoms numbered as in the SMILES, hydrogens last, from a machine-learned potential, ±0.1 kcal/mol)

### CC#C/C=C/[C@@H](O)c1ccncc1

conformer  shape                                                   energy above the lowest (kcal/mol)
1          C4-C5-C6-O7 119°; C5-C6-O7-H20 -50°; C5-C6-C8-C9 -110°  0.00
2          C4-C5-C6-O7 119°; C5-C6-O7-H20 -49°; C5-C6-C8-C9 75°    0.07
3          C4-C5-C6-O7 -2°; C5-C6-O7-H20 175°; C5-C6-C8-C9 114°    0.69
4          C4-C5-C6-O7 124°; C5-C6-O7-H20 176°; C5-C6-C8-C9 -87°   1.06
5          C4-C5-C6-O7 -9°; C5-C6-O7-H20 -58°; C5-C6-C8-C9 -88°    1.20

### CC(=O)[C@@H](O)/C=C/B(O)O

conformer  shape                                                                                                                      energy above the lowest (kcal/mol)
1          C1-C2-C4-O5 -179°; C2-C4-O5-H15 -1°; C2-C4-C6-C7 110°; C6-C7-B8-O9 6°; C7-B8-O9-H18 -179°; hydrogen bond O5-H···O3 1.97 Å  0.00
2          C1-C2-C4-O5 172°; C2-C4-O5-H15 4°; C2-C4-C6-C7 105°; C6-C7-B8-O9 -15°; C7-B8-O9-H18 -4°; hydrogen bond O5-H···O3 1.97 Å    0.03
3          C1-C2-C4-O5 160°; C2-C4-O5-H15 25°; C2-C4-C6-C7 -12°; C6-C7-B8-O9 172°; C7-B8-O9-H18 -1°; hydrogen bond O5-H···O3 2.09 Å   2.10

### CC(=O)[C@@H](O)/C=C\B(O)O

conformer  shape                                                                                                                                                          energy above the lowest (kcal/mol)
1          C1-C2-C4-O5 -177°; C2-C4-O5-H15 -8°; C2-C4-C6-C7 167°; C6-C7-B8-O9 -152°; C7-B8-O9-H18 -179°; hydrogen bond O5-H···O3 1.98 Å; hydrogen bond O10-H···O5 1.86 Å  0.00
2          C1-C2-C4-O5 -180°; C2-C4-O5-H15 -2°; C2-C4-C6-C7 103°; C6-C7-B8-O9 165°; C7-B8-O9-H18 -2°; hydrogen bond O5-H···O3 1.96 Å                                      0.59
3          C1-C2-C4-O5 -22°; C2-C4-O5-H15 -83°; C2-C4-C6-C7 89°; C6-C7-B8-O9 142°; C7-B8-O9-H18 -2°; hydrogen bond O10-H···O3 1.84 Å                                      3.62

### CC(=O)[C@@H](O)/C=C\C(F)F

conformer  shape                                                                                                      energy above the lowest (kcal/mol)
1          C1-C2-C4-O5 174°; C2-C4-O5-H15 4°; C2-C4-C6-C7 105°; C6-C7-C8-F9 -25°; hydrogen bond O5-H···O3 1.95 Å      0.00
2          C1-C2-C4-O5 174°; C2-C4-O5-H15 3°; C2-C4-C6-C7 101°; C6-C7-C8-F9 -13°; hydrogen bond O5-H···O3 1.95 Å      0.01
3          C1-C2-C4-O5 -177°; C2-C4-O5-H15 -2°; C2-C4-C6-C7 -101°; C6-C7-C8-F9 -176°; hydrogen bond O5-H···O3 1.95 Å  0.12
4          C1-C2-C4-O5 176°; C2-C4-O5-H15 2°; C2-C4-C6-C7 112°; C6-C7-C8-F9 61°; hydrogen bond O5-H···O3 1.95 Å       0.83

### CC(=O)[C@@H](O)/C=C/C1CCC1

conformer  shape                                                                                                      energy above the lowest (kcal/mol)
1          C1-C2-C4-O5 179°; C2-C4-O5-H16 -1°; C2-C4-C6-C7 112°; C6-C7-C8-C9 -130°; hydrogen bond O5-H···O3 1.97 Å    0.00
2          C1-C2-C4-O5 171°; C2-C4-O5-H16 5°; C2-C4-C6-C7 114°; C6-C7-C8-C9 126°; hydrogen bond O5-H···O3 1.98 Å      0.17
3          C1-C2-C4-O5 -179°; C2-C4-O5-H16 -1°; C2-C4-C6-C7 -114°; C6-C7-C8-C9 -129°; hydrogen bond O5-H···O3 1.97 Å  0.20
4          C1-C2-C4-O5 177°; C2-C4-O5-H16 0°; C2-C4-C6-C7 114°; C6-C7-C8-C9 -56°; hydrogen bond O5-H···O3 1.97 Å      1.94

### CC(=O)[C@@H](O)/C=C\C1CCC1

conformer  shape                                                                                                    energy above the lowest (kcal/mol)
1          C1-C2-C4-O5 177°; C2-C4-O5-H16 0°; C2-C4-C6-C7 101°; C6-C7-C8-C9 137°; hydrogen bond O5-H···O3 1.98 Å    0.00
2          C1-C2-C4-O5 178°; C2-C4-O5-H16 1°; C2-C4-C6-C7 99°; C6-C7-C8-C9 142°; hydrogen bond O5-H···O3 1.97 Å     1.01
3          C1-C2-C4-O5 -178°; C2-C4-O5-H16 -7°; C2-C4-C6-C7 -72°; C6-C7-C8-C9 143°; hydrogen bond O5-H···O3 1.99 Å  1.66
4          C1-C2-C4-O5 174°; C2-C4-O5-H16 3°; C2-C4-C6-C7 122°; C6-C7-C8-C9 -56°; hydrogen bond O5-H···O3 1.97 Å    3.39